**Enthalpies of isomers, computed (isolated molecules, 298.15 K)**

C14H23NO4S2 (±0.9 kcal/mol):

isomer: ΔH relative to the lowest isomer listed (kcal/mol)
- COC(=O)[C@H]1CC[C@H](S(=O)(=O)N[C@H]2CC[C@H]3C[C@H]3C2)CS1: 0.0
- O=[N+]([O-])[C@H]1CCC[C@H]2CCC[C@H]2[C@@H]1S(=O)(=O)[C@@H]1CCCS1: 46.8

C3H3Br2NO (±0.17 kcal/mol):

- O=C1N[C@H](Br)[C@H]1Br: 0.0
- O=C1N[C@H](Br)[C@@H]1Br: 1.9

C15H19ClN2O3 (±0.9 kcal/mol):

- COC(=O)[C@H]1CCC[C@H](NC(=O)c2ccccc2)[C@H](Cl)N1: 0.0
- CC(=O)N[C@H]1CO[C@H](N[C@@H](C)c2ccccc2)[C@@]1(Cl)C=O: 21.1

C12H14O3 (±0.2 kcal/mol):

- COc1ccc(/C=C(\O)CC(C)=O)cc1: 0.0
- COc1ccc(/C=C(/O)CC(C)=O)cc1: 2.2